# Calculated bond lengths and angles (gas phase, atoms numbered as in the SMILES, hydrogens last)

## FC(F)(F)c1ccccc1Oc1ccc2c(c1)CCCC2

bond,length (Å)
F1-C2,1.339
C2-F3,1.337
C2-F4,1.338
C2-C5,1.502
C5:C6,1.389
C6:C7,1.389
C7:C8,1.389
C8:C9,1.390
C9:C10,1.391
C10-O11,1.363
O11-C12,1.384
C12:C13,1.390
C13:C14,1.386
C14:C15,1.398
C15:C16,1.397
C16:C17,1.397
C16-C18,1.510
C18-C19,1.522
C19-C20,1.522
C20-C21,1.522
C10:C5,1.398
C17:C12,1.381
C21-C15,1.510

angle,value (degrees)
F1-C2-F3,106.8
F1-C2-F4,106.8
F1-C2-C5,111.4
F3-C2-F4,107.2
F3-C2-C5,112.2
F4-C2-C5,112.0
C2-C5-C6,120.5
C2-C5-C10,119.8
C6-C5-C10,119.7
C5-C6-C7,120.5
C6-C7-C8,119.4
C7-C8-C9,120.8
C8-C9-C10,119.6
C9-C10-O11,123.2

## C=C(/C=N\O)c1nc(SC)n(C)c1B(O)O

bond,length (Å)
C1=C2,1.336
C2-C3,1.479
C3=N4,1.278
N4-O5,1.412
C2-C6,1.474
C6:N7,1.372
N7:C8,1.320
C8-S9,1.747
S9-C10,1.799
C8:N11,1.353
N11-C12,1.451
N11:C13,1.395
C13-B14,1.553
B14-O15,1.370
B14-O16,1.358
C13:C6,1.384

angle,value (degrees)
C1-C2-C3,121.8
C1-C2-C6,121.8
C3-C2-C6,116.2
C2-C3-N4,128.6
C3-N4-O5,111.5
C2-C6-N7,120.8
C2-C6-C13,127.4
N7-C6-C13,111.8
C6-N7-C8,104.3
N7-C8-S9,125.2
N7-C8-N11,112.8
S9-C8-N11,121.9
C8-S9-C10,98.2
C8-N11-C12,125.2

## CC(C)c1cccc2cc(S)[nH]c12

bond,length (Å)
C1-C2,1.529
C2-C3,1.529
C2-C4,1.510
C4:C5,1.386
C5:C6,1.407
C6:C7,1.379
C7:C8,1.402
C8:C9,1.431
C9:C10,1.368
C10-S11,1.749
C10:N12,1.380
N12:C13,1.376
C13:C4,1.405
C13:C8,1.414

angle,value (degrees)
C1-C2-C3,111.4
C1-C2-C4,112.2
C3-C2-C4,112.3
C2-C4-C5,121.0
C2-C4-C13,123.5
C5-C4-C13,115.6
C4-C5-C6,122.8
C5-C6-C7,121.0
C6-C7-C8,118.4
C7-C8-C9,133.2
C7-C8-C13,119.6
C9-C8-C13,107.3
C8-C9-C10,106.9
C9-C10-S11,129.6

## COC(F)(CCF)OC

bond,length (Å)
C1-O2,1.424
O2-C3,1.373
C3-F4,1.398
C3-C5,1.517
C5-C6,1.510
C6-F7,1.391
C3-O8,1.363
O8-C9,1.428

angle,value (degrees)
C1-O2-C3,116.1
O2-C3-F4,107.8
O2-C3-C5,116.3
O2-C3-O8,108.9
F4-C3-C5,106.7
F4-C3-O8,109.0
C5-C3-O8,107.9
C3-C5-C6,113.5
C5-C6-F7,110.3
C3-O8-C9,115.2

## C#C[C@H]1C[C@H]1CCO

bond,length (Å)
C1#C2,1.208
C2-C3,1.437
C3-C4,1.514
C4-C5,1.495
C5-C6,1.504
C6-C7,1.521
C7-O8,1.416
C5-C3,1.517

angle,value (degrees)
C1-C2-C3,178.4
C2-C3-C4,119.3
C2-C3-C5,119.7
C4-C3-C5,59.1
C3-C4-C5,60.5
C4-C5-C6,120.4
C4-C5-C3,60.3
C6-C5-C3,120.5
C5-C6-C7,113.1
C6-C7-O8,113.5

## CC(=O)O[C@H](CF)c1ccc(Cl)cc1

bond,length (Å)
C1-C2,1.498
C2=O3,1.202
C2-O4,1.353
O4-C5,1.435
C5-C6,1.509
C6-F7,1.381
C5-C8,1.505
C8:C9,1.394
C9:C10,1.389
C10:C11,1.389
C11-Cl12,1.730
C11:C13,1.388
C13:C14,1.390
C14:C8,1.391

angle,value (degrees)
C1-C2-O3,125.9
C1-C2-O4,110.7
O3-C2-O4,123.3
C2-O4-C5,115.1
O4-C5-C6,106.2
O4-C5-C8,111.2
C6-C5-C8,110.7
C5-C6-F7,110.1
C5-C8-C9,120.3
C5-C8-C14,120.4
C9-C8-C14,119.3
C8-C9-C10,120.7
C9-C10-C11,119.1
C10-C11-Cl12,119.3